**Reaction enthalpies from bond strengths (computed, gas phase, 298.15 K, bond dissociation enthalpies in kcal/mol, ±0.5 kcal/mol)**

O=CCC=CCC=O + O (water) -> O=CO (formic acid) + CC=CCC=O: ΔH -9.2 kcal/mol
  broken: C-C in O=CCC=CCC=O 68.8, O-H in O (water) 118.6
  formed: C-O in O=CO (formic acid) 109.2, C-H in CC=CCC=O 87.4

O=CCC=CCS + OO (hydrogen peroxide) -> O=CO (formic acid) + OCC=CCS: ΔH -69.7 kcal/mol
  broken: C-C in O=CCC=CCS 68.3, O-O in OO (hydrogen peroxide) 50.1
  formed: C-O in O=CO (formic acid) 109.2, C-O in OCC=CCS 78.9